# Calculated reaction enthalpies from bond strengths (isolated molecules, 298.15 K, bond dissociation enthalpies in kJ/mol, ±2 kJ/mol)

CP(C)CC(O)[Si](C)(C)C + chlorine (ClCl) → CP(C)CCl + C[Si](C)(C)C(O)Cl; broken C-C in CP(C)CC(O)[Si](C)(C)C 321, Cl-Cl in chlorine (ClCl) 242; formed C-Cl in CP(C)CCl 333, C-Cl in C[Si](C)(C)C(O)Cl 333; ΔH 563 - 666 = -103 kJ/mol